Computed bond strengths (isolated molecules, 298.15 K, from a machine-learned potential, ±2 kJ/mol)

**C#CCC(=O)N(c1ccccc1)C(F)F**

bond: radicals formed, bond dissociation enthalpy (kJ/mol)
- C-C: [C]#C + [CH2]C(=O)N(c1ccccc1)C(F)F, 496.7
- C-C: C#C[CH2] + O=[C]N(c1ccccc1)C(F)F, 314.2
- C-N: C#CC[C]=O + FC(F)[N]c1ccccc1, 341.6
- C-N: C#CCC(=O)[N]C(F)F + [c]1ccccc1 (phenyl radical), 456.4
- C-N: C#CCC(=O)[N]c1ccccc1 + F[CH]F, 358.3
- C-F: C#CCC(=O)N([CH]F)c1ccccc1 + [F] (fluorine atom), 502.8
- C-H: [C]#CCC(=O)N(c1ccccc1)C(F)F + [H] (hydrogen atom), 559.8
- C-H: C#C[CH]C(=O)N(c1ccccc1)C(F)F + [H] (hydrogen atom), 363.8
- C-H: C#CCC(=O)N(c1[c]cccc1)C(F)F + [H] (hydrogen atom), 478.4
- C-H: C#CCC(=O)N(c1c[c]ccc1)C(F)F + [H] (hydrogen atom), 473.4
- C-H: C#CCC(=O)N(c1cc[c]cc1)C(F)F + [H] (hydrogen atom), 473.6
- C-H: C#CCC(=O)N([C](F)F)c1ccccc1 + [H] (hydrogen atom), 437.9

**CC(=O)NC1CC(C#N)CO1**

- C-C: [CH3] (methyl radical) + N#CC1COC(N[C]=O)C1, 372.6
- C-N: C[C]=O (acetyl radical) + N#CC1COC([NH])C1, 402.2
- C-N: CC([NH])=O + N#CC1C[CH]OC1, 397.1
- C-C: CC(=O)NC1C[CH]CO1 + [C]#N, 494.4
- C-H: [CH2]C(=O)NC1CC(C#N)CO1 + [H] (hydrogen atom), 412.4
- N-H: CC(=O)[N]C1CC(C#N)CO1 + [H] (hydrogen atom), 450.8
- C-H: CC(=O)N[C]1CC(C#N)CO1 + [H] (hydrogen atom), 392.4
- C-H: CC(=O)NC1[CH]C(C#N)CO1 + [H] (hydrogen atom), 418.3
- C-H: CC(=O)NC1C[C](C#N)CO1 + [H] (hydrogen atom), 380.2
- C-H: CC(=O)NC1CC(C#N)[CH]O1 + [H] (hydrogen atom), 398.9

**CC(O)C(=O)CC=O**

- C-C: [CH3] (methyl radical) + O=CCC(=O)[CH]O, 299.7
- C-O: C[CH]C(=O)CC=O + [OH] (hydroxyl radical), 365.6
- C-C: C[CH]O + O=[C]CC=O, 343.5
- C-C: CC(O)[C]=O + [CH2]C=O, 323.2
- C-C: [CH2]C(=O)C(C)O + [CH]=O (formyl radical), 317.2
- C-H: [CH2]C(O)C(=O)CC=O + [H] (hydrogen atom), 427.5
- C-H: C[C](O)C(=O)CC=O + [H] (hydrogen atom), 323.0
- O-H: CC([O])C(=O)CC=O + [H] (hydrogen atom), 445.0
- C-H: CC(O)C(=O)[CH]C=O + [H] (hydrogen atom), 377.1
- C-H: CC(O)C(=O)C[C]=O + [H] (hydrogen atom), 377.2

**NNC(=S)NCF**

- N-N: [NH2] (amino radical) + [NH]C(=S)NCF, 263.0
- C-N: [NH]N + FCN[C]=S, 322.7
- C-N: NN[C]=S + [NH]CF, 377.1
- C-N: [NH]C(=S)NN + [CH2]F, 361.9
- C-F: [CH2]NC(=S)NN + [F] (fluorine atom), 454.1
- N-H: [NH]NC(=S)NCF + [H] (hydrogen atom), 341.4
- N-H: N[N]C(=S)NCF + [H] (hydrogen atom), 323.0
- N-H: NNC(=S)[N]CF + [H] (hydrogen atom), 420.3
- C-H: NNC(=S)N[CH]F + [H] (hydrogen atom), 411.1